Heats of reaction (computed, isolated molecules, 298.15 K, ±0.4 to 1.2 kcal/mol)

| reaction | type | reaction enthalpy (kcal/mol) |
| --- | --- | --- |
| C1=CC(Cc2ccccc2)CC1 + bromine, BrBr = BrC1CCC(Cc2ccccc2)C1Br | addition of bromine to the C=C bond | -29.6 |
| NCC1CC(C(F)(F)F)C(=O)O1 + chlorine, ClCl = NCC1(Cl)CC(C(F)(F)F)C(=O)O1 + hydrogen chloride, Cl | chlorination of a saturated carbon | -32.1 |
| O=C(O)c1ncoc1F + methylamine, CN = CNC(=O)c1ncoc1F + water, O | condensation of the acid with methylamine | -10.9 |
| CC(CO)CF = CC(C=O)CF + hydrogen, [H][H] | loss of hydrogen from the alcohol | 18.2 |
| N=C(CS)C1CC1 + chlorine, ClCl = N=C(C(S)Cl)C1CC1 + hydrogen chloride, Cl | chlorination of a saturated carbon | -26.6 |
| CC(=O)NC1CC(C(C)=O)OC1=O + hydroxylamine, NO = CC(=O)NC1CC(C(C)=NO)OC1=O + water, O | oxime formation | -12.5 |
| CS(=O)(=O)c1nc(F)co1 + nitric acid, O[N+](=O)[O-] = CS(=O)(=O)c1nc(F)c([N+](=O)[O-])o1 + water, O | nitration of the aromatic ring with nitric acid | -17.3 |
| O=C(Nc1ncc(OC2CCNC2)[nH]1)C1CCOCC1B(O)O + chlorine, ClCl = O=C(Nc1nc(Cl)c(OC2CCNC2)[nH]1)C1CCOCC1B(O)O + hydrogen chloride, Cl | chlorination of the aromatic ring | -20.9 |